**Computed heats of reaction (gas phase, 298.15 K, from a machine-learned potential, ±4 kJ/mol)**

reaction: type; reaction enthalpy (kJ/mol)
C=CC=C(C(=O)B(O)O)c1ccc(Cl)cc1 + 1,3-butadiene, C=CC=C = O=C(B(O)O)C(=CC1CC=CCC1)c1ccc(Cl)cc1: Diels-Alder reaction with 1,3-butadiene; -159.0
C=CC=C(C(=O)B(O)O)c1ccc(Cl)cc1 + methylamine, CN = C=CC=C(C(=NC)B(O)O)c1ccc(Cl)cc1 + water, O: imine formation with methylamine; -27.0